Computed electron affinities of radicals (gas phase, 298.15 K, machine-learned potential, ±2 kJ/mol):

radical	anion	electron affinity (kJ/mol)
O=C1C=CC=C[C]1c1ccncc1	O=c1cccc[c-]1-c1ccncc1	266